A distorted molecule, computed positions (Å) and forces (meV/Å, ±9). Atoms in the order of the SMILES, hydrogens last

C[C@H](O)c1ccc(C(F)(F)F)cc1

Energy above the relaxed shape: 266 meV

C1: at (-0.518, -2.072, -2.196); force (5, 35, 0)
C2: at (0.694, -1.703, -1.362); force (-9, -25, -12)
O3: at (1.059, -2.878, -0.649); force (-9, 18, -12)
C4: at (0.388, -0.552, -0.432); force (5, 19, -12)
C5: at (0.772, 0.744, -0.764); force (-4, -17, 43)
C6: at (0.444, 1.814, 0.060); force (-15, 99, -8)
C7: at (-0.274, 1.585, 1.227); force (-371, -96, 235)
C8: at (-0.599, 2.723, 2.145); force (-1684, 76, 1045)
F9: at (-1.892, 2.532, 2.822); force (3043, 470, -1558)
F10: at (0.324, 2.861, 3.110); force (-675, -101, -161)
F11: at (-0.657, 3.891, 1.497); force (-301, -458, 413)
C12: at (-0.656, 0.292, 1.574); force (-12, -11, 57)
C13: at (-0.325, -0.770, 0.747); force (-2, -12, -11)
H14: at (-0.844, -1.218, -2.788); force (-2, -11, 2)
H15: at (-0.276, -2.897, -2.861); force (10, -10, -1)
H16: at (-1.335, -2.374, -1.542); force (-3, -5, -2)
H17: at (1.510, -1.402, -2.027); force (-2, -1, 10)
H18: at (1.832, -2.678, -0.116); force (11, -3, 13)
H19: at (1.333, 0.920, -1.672); force (2, 7, -7)
H20: at (0.741, 2.819, -0.204); force (1, -4, -10)
H21: at (-1.218, 0.123, 2.483); force (10, 25, -29)
H22: at (-0.619, -1.777, 1.008); force (3, 2, 6)

Bond to hydrogen, length, relaxed length, force on H away from its neighbour:
C1–H14 1.089 1.089 -9
C1–H15 1.087 1.087 10
C1–H16 1.089 1.089 2
C2–H17 1.095 1.095 -8
O3–H18 0.960 0.960 15
C5–H19 1.082 1.082 8
C6–H20 1.081 1.081 -1
C12–H21 1.082 1.082 -33
C13–H22 1.081 1.081 -1